Reaction thermochemistry, computed (isolated molecules, 298.15 K, ±1.8 to 4 kJ/mol):

{"reaction": "CP(C)C=CC(=O)OCF + C = CC=CP(C)C + O=COCF", "heat_of_reaction_kj_per_mol": 41.1}
{"reaction": "CP(C)C=CC(=O)OCF + O = CP(C)CC(O)C(=O)OCF", "heat_of_reaction_kj_per_mol": -38.4}
{"reaction": "CC(Cc1ccc(F)cc1)OC(=O)C[SiH3] + O[N+](=O)[O-] = CC(Cc1ccc(F)cc1[N+](=O)[O-])OC(=O)C[SiH3] + O", "heat_of_reaction_kj_per_mol": -116.1}
{"reaction": "CC(Cc1ccc(F)cc1)OC(=O)C[SiH3] + C = CC(C)OC(=O)C[SiH3] + Cc1ccc(F)cc1", "heat_of_reaction_kj_per_mol": 14.5}
{"reaction": "COCC(=O)CSC + C#N = COCC(O)(C#N)CSC", "heat_of_reaction_kj_per_mol": -54.1}
{"reaction": "COCC(=O)CSC + NO = COCC(CSC)=NO + O", "heat_of_reaction_kj_per_mol": -47.3}
{"reaction": "N#CC(Br)CCC=O + O = NC(=O)C(Br)CCC=O", "heat_of_reaction_kj_per_mol": -89.3}
{"reaction": "N#CC(Br)CCC=O = N#CC=CCC=O + Br", "heat_of_reaction_kj_per_mol": 50.6}
{"reaction": "CC(C)(C)CC#N + O = CC(C)(C)CC(N)=O", "heat_of_reaction_kj_per_mol": -61.8}
{"reaction": "CC(C)(C)CC#N + ClCl = CC(C)(CCl)CC#N + Cl", "heat_of_reaction_kj_per_mol": -118.5}
{"reaction": "CN(C)C(C)(C)CC(N)=O + ClCl = CN(C)C(C)(C)C(Cl)C(N)=O + Cl", "heat_of_reaction_kj_per_mol": -103.6}
{"reaction": "CN(C)C(C)(C)CC(N)=O + O = CN(C)C(C)(C)CC(=O)O + N", "heat_of_reaction_kj_per_mol": 1.8}
{"reaction": "C=COC(Cl)C=Cc1ccc([N+](=O)[O-])cc1 + O = C=COC(O)C=Cc1ccc([N+](=O)[O-])cc1 + Cl", "heat_of_reaction_kj_per_mol": -0.9}
{"reaction": "C=COC(Cl)C=Cc1ccc([N+](=O)[O-])cc1 + ClCl = C=COC(Cl)(Cl)C=Cc1ccc([N+](=O)[O-])cc1 + Cl", "heat_of_reaction_kj_per_mol": -112.7}
{"reaction": "O=C(Cc1cccc(Cl)c1)C1NCC2CCOC21 + CN = CN=C(Cc1cccc(Cl)c1)C1NCC2CCOC21 + O", "heat_of_reaction_kj_per_mol": -0.8}
{"reaction": "O=C(Cc1cccc(Cl)c1)C1NCC2CCOC21 + C = CC(=O)C1NCC2CCOC21 + Cc1cccc(Cl)c1", "heat_of_reaction_kj_per_mol": 13.7}
{"reaction": "O=C(CCl)Nc1cccc(F)c1 + O = Nc1cccc(F)c1 + O=C(O)CCl", "heat_of_reaction_kj_per_mol": 22.9}
{"reaction": "O=C(CCl)Nc1cccc(F)c1 + O[N+](=O)[O-] = O=C(CCl)Nc1cccc(F)c1[N+](=O)[O-] + O", "heat_of_reaction_kj_per_mol": -92.4}
{"reaction": "C[Si](C)(C)C=N + [H][H] = C[Si](C)(C)CN", "heat_of_reaction_kj_per_mol": -107.1}
{"reaction": "C[Si](C)(C)C=N + ClCl = C[Si](C)(C=N)CCl + Cl", "heat_of_reaction_kj_per_mol": -109.1}
{"reaction": "COC(=O)C(NC(C)=O)NC(=O)c1ccccc1 + ClCl = COC(=O)C(Cl)(NC(C)=O)NC(=O)c1ccccc1 + Cl", "heat_of_reaction_kj_per_mol": -106.3}
{"reaction": "COC(=O)C(NC(C)=O)NC(=O)c1ccccc1 + O = CC(=O)NC(NC(=O)c1ccccc1)C(=O)O + CO", "heat_of_reaction_kj_per_mol": 17.0}